Conformers (computed, isolated molecules, atoms numbered as in the SMILES, hydrogens last, from a machine-learned potential, ±0.4 kJ/mol)

OCCc1nccnc1OCN1CC[C@@H]2CCC[C@@H]3CCO[C@]32C1:

conformer: shape | ΔE (kJ/mol)
1: H25-O1-C2-C3 64°; O1-C2-C3-C4 -65°; C2-C3-C4-N5 9°; N8-C9-O10-C11 -9°; C9-O10-C11-N12 -156°; C11 on N12 axial; C16 on C15 axial; O22 on C23 axial; C19 on C23 equatorial; C14 on C15 equatorial; C20 on C19 equatorial; O22 on C23 equatorial; C24 on C23 axial; hydrogen bond O1-H···N5 2.12 Å | 0.00
2: H25-O1-C2-C3 64°; O1-C2-C3-C4 -66°; C2-C3-C4-N5 14°; N8-C9-O10-C11 -6°; C9-O10-C11-N12 -175°; C11 on N12 axial; C16 on C15 axial; O22 on C23 axial; C19 on C23 equatorial; C14 on C15 equatorial; C20 on C19 equatorial; O22 on C23 equatorial; C24 on C23 axial; hydrogen bond O1-H···N5 2.11 Å | 5.36
3: H25-O1-C2-C3 -41°; O1-C2-C3-C4 68°; C2-C3-C4-N5 -59°; N8-C9-O10-C11 -4°; C9-O10-C11-N12 178°; C11 on N12 axial; C16 on C15 axial; O22 on C23 axial; C19 on C23 equatorial; C14 on C15 equatorial; C20 on C19 equatorial; O22 on C23 equatorial; C24 on C23 axial; hydrogen bond O1-H···N5 2.06 Å | 6.53
4: H25-O1-C2-C3 -30°; O1-C2-C3-C4 78°; C2-C3-C4-N5 100°; N8-C9-O10-C11 16°; C9-O10-C11-N12 69°; C11 on N12 axial; C16 on C15 axial; O22 on C23 axial; C19 on C23 equatorial; C14 on C15 equatorial; C20 on C19 equatorial; O22 on C23 equatorial; C24 on C23 axial | 6.57
5: H25-O1-C2-C3 64°; O1-C2-C3-C4 -66°; C2-C3-C4-N5 12°; N8-C9-O10-C11 1°; C9-O10-C11-N12 178°; hydrogen bond O1-H···N5 2.11 Å | 13.40

OCCc1nccnc1OCN1CC[C@@H]2CCC[C@H]3CCO[C@]32C1:

1: H25-O1-C2-C3 64°; O1-C2-C3-C4 -66°; C2-C3-C4-N5 12°; N8-C9-O10-C11 -1°; C9-O10-C11-N12 -180°; C11 on N12 axial; C16 on C15 equatorial; O22 on C23 equatorial; C19 on C23 axial; C14 on C15 axial; C20 on C19 equatorial; O22 on C23 axial; C24 on C23 equatorial; hydrogen bond O1-H···N5 2.12 Å | 0.00
2: H25-O1-C2-C3 -53°; O1-C2-C3-C4 90°; C2-C3-C4-N5 112°; N8-C9-O10-C11 0°; C9-O10-C11-N12 -173°; C11 on N12 equatorial; C16 on C15 equatorial; O22 on C23 equatorial; C19 on C23 axial; C14 on C15 axial; C20 on C19 equatorial; O22 on C23 axial; C24 on C23 equatorial | 5.34
3: H25-O1-C2-C3 -65°; O1-C2-C3-C4 -176°; C2-C3-C4-N5 3°; N8-C9-O10-C11 -1°; C9-O10-C11-N12 -177°; C11 on N12 axial; C16 on C15 equatorial; O22 on C23 equatorial; C19 on C23 axial; C14 on C15 axial; C20 on C19 equatorial; O22 on C23 axial; C24 on C23 equatorial | 14.02
4: H25-O1-C2-C3 -38°; O1-C2-C3-C4 68°; C2-C3-C4-N5 -65°; N8-C9-O10-C11 -8°; C9-O10-C11-N12 -170°; hydrogen bond O1-H···N5 2.09 Å | 21.64
5: H25-O1-C2-C3 -168°; O1-C2-C3-C4 66°; C2-C3-C4-N5 76°; N8-C9-O10-C11 -20°; C9-O10-C11-N12 -67°; C11 on N12 axial; C16 on C15 equatorial; O22 on C23 equatorial; C19 on C23 axial; C14 on C15 axial; C20 on C19 equatorial; O22 on C23 axial; C24 on C23 equatorial | 22.35

OCCc1nccnn1:

1: H10-O1-C2-C3 -66°; O1-C2-C3-C4 68°; C2-C3-C4-N5 167°; hydrogen bond O1-H···N9 2.13 Å | 0.00
2: H10-O1-C2-C3 -58°; O1-C2-C3-C4 71°; C2-C3-C4-N5 -32°; hydrogen bond O1-H···N5 2.11 Å | 3.25
3: H10-O1-C2-C3 -55°; O1-C2-C3-C4 -56°; C2-C3-C4-N5 100° | 10.93
4: H10-O1-C2-C3 -67°; O1-C2-C3-C4 -179°; C2-C3-C4-N5 90° | 12.27
5: H10-O1-C2-C3 68°; O1-C2-C3-C4 -180°; C2-C3-C4-N5 86° | 12.91

OCCc1ncn[nH]1:

1: H9-O1-C2-C3 59°; O1-C2-C3-C4 -65°; C2-C3-C4-N5 28°; hydrogen bond O1-H···N5 2.07 Å | 0.00
2: H9-O1-C2-C3 -180°; O1-C2-C3-C4 65°; C2-C3-C4-N5 135°; hydrogen bond N8-H···O1 2.23 Å | 2.50
3: H9-O1-C2-C3 180°; O1-C2-C3-C4 180°; C2-C3-C4-N5 0° | 14.49

OCCc1ncnc(C(=C/Cl)/N=N/[C@@H]2CCCCCOC2)n1:

1: H23-O1-C2-C3 -61°; O1-C2-C3-C4 68°; C2-C3-C4-N5 162°; N7-C8-C9-C10 30°; C8-C9-N12-N13 34°; hydrogen bond O1-H···N22 2.08 Å | 0.00
2: H23-O1-C2-C3 -64°; O1-C2-C3-C4 66°; C2-C3-C4-N5 172°; N7-C8-C9-C10 -162°; C8-C9-N12-N13 60°; hydrogen bond O1-H···N22 2.15 Å | 8.23
3: H23-O1-C2-C3 64°; O1-C2-C3-C4 -68°; C2-C3-C4-N5 17°; N7-C8-C9-C10 -3°; C8-C9-N12-N13 -76°; hydrogen bond O1-H···N5 2.13 Å | 8.73
4: H23-O1-C2-C3 61°; O1-C2-C3-C4 -70°; C2-C3-C4-N5 25°; N7-C8-C9-C10 -177°; C8-C9-N12-N13 -107°; hydrogen bond O1-H···N5 2.11 Å | 9.10
5: H23-O1-C2-C3 64°; O1-C2-C3-C4 -68°; C2-C3-C4-N5 18°; N7-C8-C9-C10 -158°; C8-C9-N12-N13 51°; hydrogen bond O1-H···N5 2.12 Å | 13.04

OCCc1ncnc(C(=C\Cl)/N=N/[C@@H]2CCCCCOC2)n1:

1: H23-O1-C2-C3 -66°; O1-C2-C3-C4 69°; C2-C3-C4-N5 163°; N7-C8-C9-C10 147°; C8-C9-N12-N13 142°; hydrogen bond O1-H···N22 2.16 Å | 0.00
2: H23-O1-C2-C3 -64°; O1-C2-C3-C4 66°; C2-C3-C4-N5 165°; N7-C8-C9-C10 -28°; C8-C9-N12-N13 146°; hydrogen bond O1-H···N22 2.09 Å | 2.30
3: H23-O1-C2-C3 -66°; O1-C2-C3-C4 69°; C2-C3-C4-N5 165°; N7-C8-C9-C10 146°; C8-C9-N12-N13 140°; hydrogen bond O1-H···N22 2.17 Å | 6.60
4: H23-O1-C2-C3 63°; O1-C2-C3-C4 -68°; C2-C3-C4-N5 20°; N7-C8-C9-C10 -131°; C8-C9-N12-N13 150°; hydrogen bond O1-H···N5 2.12 Å | 7.29
5: H23-O1-C2-C3 180°; O1-C2-C3-C4 180°; C2-C3-C4-N5 2°; N7-C8-C9-C10 91°; C8-C9-N12-N13 -2° | 10.40